**Enthalpies of isomers, calculated (isolated molecules, 298.15 K)**

C7H11NO5S (±1 kJ/mol)

| isomer | ΔH relative to the lowest isomer listed (kJ/mol) |
| --- | --- |
| CC(=O)CCC(=O)O/N=C/S(C)(=O)=O | 0 |
| CC(=O)CCC(=O)O/N=C\S(C)(=O)=O | 5 |

C7H9BO3S2 (±2 kJ/mol)

| isomer | ΔH relative to the lowest isomer listed (kJ/mol) |
| --- | --- |
| O=C(Cc1cccs1)SCB(O)O | 0 |
| OB(O)COC(=S)Cc1cccs1 | 66 |
| C#C[C@@]1(O)C[C@@H](B(O)O)[C@H]2S[C@H]2S1 | 242 |

C3H3F2N3S (±1.7 kJ/mol)

| isomer | ΔH relative to the lowest isomer listed (kJ/mol) |
| --- | --- |
| FC(F)Nc1cnns1 | 0 |
| FC(F)Cc1nnns1 | 20 |
| NNc1sc(F)nc1F | 68 |